**Electron affinities of radicals (computed, isolated molecules, 298.15 K, from a machine-learned potential, ±2 kJ/mol)**

radical: anion; electron affinity (kJ/mol)
- C[N]c1ccc(F)c2cnnnc12: C[N-]c1ccc(F)c2cnnnc12; 238